## Computed conformers of CSSCF (isolated molecules, atoms numbered as in the SMILES, hydrogens last, from a machine-learned potential, ±0.004 eV)

{"conformer": "1", "shape": "C1-S2-S3-C4 -86°; S2-S3-C4-F5 75°", "delta_e_ev": 0.000}
{"conformer": "2", "shape": "C1-S2-S3-C4 90°; S2-S3-C4-F5 77°", "delta_e_ev": 0.062}
{"conformer": "3", "shape": "C1-S2-S3-C4 -87°; S2-S3-C4-F5 176°", "delta_e_ev": 0.165}